Enthalpies of isomers (calculated, gas phase, 298.15 K):

**C12H17N5O (±3 kJ/mol)**

| isomer | ΔH relative to the lowest isomer listed (kJ/mol) |
| --- | --- |
| C[C@@H](c1cnon1)[C@@H]1CCCCc2[nH]nnc2C1 | 279 |
| C(=N\c1nnno1)/[C@@H]1NC[C@@H]2C[C@@H]3CCC[C@@H]3[C@@H]21 | 260 |
| C[C@@H](c1ccoc1N)N(N)c1cccc(NN)c1 | 231 |
| CN(C)c1cc(CCO)c(Cc2cn[nH]c2)nn1 | 174 |
| O=C(N[C@@H]1CC[C@H]2NCN[C@H]2C1)c1cnccn1 | 0 |

**C13H15BrOS (±1.1 kJ/mol)**

| isomer | ΔH relative to the lowest isomer listed (kJ/mol) |
| --- | --- |
| Brc1ccccc1O[C@@]12CCC[C@H]1SCC2 | 33 |
| Brc1ccccc1O[C@@]12CCC[C@@H]1SCC2 | 0 |

**C8H14O (±0.8 kJ/mol)**

| isomer | ΔH relative to the lowest isomer listed (kJ/mol) |
| --- | --- |
| CC/C=C\C(=O)CCC | 8 |
| CC/C=C/C(=O)CCC | 0 |

**C7H9ClF2 (±0.8 kJ/mol)**

| isomer | ΔH relative to the lowest isomer listed (kJ/mol) |
| --- | --- |
| FC(F)/C(=C\CCl)C1CC1 | 7 |
| FC(F)/C(=C/CCl)C1CC1 | 0 |

**C10H12 (±0.8 kJ/mol)**

| isomer | ΔH relative to the lowest isomer listed (kJ/mol) |
| --- | --- |
| C#CC/C=C\C=C/CC=C | 14 |
| C#CC/C=C\C=C\CC=C | 8 |
| C#CC/C=C/C=C\CC=C | 5 |
| C#CC/C=C/C=C/CC=C | 0 |

**C12H19N3 (±3 kJ/mol)**

| isomer | ΔH relative to the lowest isomer listed (kJ/mol) |
| --- | --- |
| CC[C@@]1(NCc2ccccc2)C[C@H]1NN | 150 |
| c1cc(CCCC2CCCCC2)nnn1 | 103 |
| c1cnc(CNC2CCCCCC2)cn1 | 9 |
| c1cc2c([nH]1)[C@@H]1NCNCCC[C@H]1CC2 | 0 |